Reaction thermochemistry (computed, isolated molecules, 298.15 K, machine-learned potential, ±2 kJ/mol):

| reaction | heat of reaction (kJ/mol) |
| --- | --- |
| PC=CC1CO1 + ClCl (chlorine) -> PC=CC1OC1Cl + Cl (hydrogen chloride) | -127.2 |
| PC=CC1CO1 + Cl (hydrogen chloride) -> PC(Cl)CC1CO1 | -54.2 |
| PC=CC1CO1 + O (water) -> OC(P)CC1CO1 | -35.4 |
| PC=CC1CO1 + Br (hydrogen bromide) -> PCC(Br)C1CO1 | -71.0 |
| PC=CCCl + O (water) -> OCC=CP + Cl (hydrogen chloride) | 24.4 |
| PC=CCCl + O (water) -> OC(P)CCCl | -38.5 |
| PC=CCCl + Br (hydrogen bromide) -> PCC(Br)CCl | -74.9 |
| PC=CCCl + C=CC=C (1,3-butadiene) -> PC1CC=CCC1CCl | -167.0 |
| PC=CCl + Cl (hydrogen chloride) -> PCC(Cl)Cl | -52.6 |
| PC=CCl + C=CC=C (1,3-butadiene) -> PC1CC=CCC1Cl | -170.4 |
| PC=CCl + Cl (hydrogen chloride) -> PC(Cl)CCl | -52.2 |
| PC=CCl + Br (hydrogen bromide) -> PCC(Cl)Br | -59.3 |
| PC=Cc1ccc(Cl)cc1 + Br (hydrogen bromide) -> PC(Br)Cc1ccc(Cl)cc1 | -57.1 |
| PC=Cc1ccc(Cl)cc1 + ClCl (chlorine) -> PC=Cc1ccc(Cl)c(Cl)c1 + Cl (hydrogen chloride) | -113.7 |
| PC=Cc1ccc(Cl)cc1 + C=CC=C (1,3-butadiene) -> PC1CC=CCC1c1ccc(Cl)cc1 | -154.2 |
| PC=Cc1ccc(Cl)cc1 + Cl (hydrogen chloride) -> PCC(Cl)c1ccc(Cl)cc1 | -53.5 |
| PC=Cc1ccccc1 + O (water) -> OC(P)Cc1ccccc1 | -27.2 |
| PC=Cc1ccccc1 + Br (hydrogen bromide) -> PCC(Br)c1ccccc1 | -64.6 |
| PC=Cc1ccccc1 + BrBr (bromine) -> PC(Br)C(Br)c1ccccc1 | -101.7 |
| PC=Cc1ccccc1 + Br (hydrogen bromide) -> PC(Br)Cc1ccccc1 | -58.0 |
| PC=Cc1ccco1 + O[N+](=O)[O-] (nitric acid) -> O=[N+]([O-])c1ccc(C=CP)o1 + O (water) | -107.8 |
| PC=Cc1ccco1 + Cl (hydrogen chloride) -> PC(Cl)Cc1ccco1 | -41.4 |
| PC=Cc1ccco1 + ClCl (chlorine) -> PC=Cc1occc1Cl + Cl (hydrogen chloride) | -111.9 |
| PC=Cc1ccco1 + C (methane) -> C=CP + Cc1ccco1 (2-methylfuran) | 33.4 |